Acidities of CC(=O)C=CCC(C)=O, computed (gas phase, 298.15 K, ±2 kJ/mol)

| ion formed | atom | deprotonation enthalpy (kJ/mol) |
| --- | --- | --- |
| CC(=O)C=C[CH-]C(C)=O | C | 1401 |
| [CH2-]C(=O)C=CCC(C)=O | C | 1488 |
| [CH2-]C(=O)CC=CC(C)=O | C | 1493 |